Conformers of CCO[C@H]1CCN[C@@H](C[C@H](C(N)=O)[C@@H]2CO2)N1 (computed, gas phase, atoms numbered as in the SMILES, hydrogens last, from a machine-learned potential, ±0.1 kcal/mol):

conformer: shape | relative energy (kcal/mol)
1: C1-C2-O3-C4 -76°; C2-O3-C4-C5 175°; N7-C8-C9-C10 -71°; C8-C9-C10-C11 -77°; C9-C10-C11-N12 179°; hydrogen bond N12-H···O16 2.13 Å | 0.00
2: C1-C2-O3-C4 -86°; C2-O3-C4-C5 164°; N7-C8-C9-C10 -71°; C8-C9-C10-C11 76°; C9-C10-C11-N12 94°; O3 on C4 equatorial; C9 on C8 equatorial; hydrogen bond N7-H···O13 2.02 Å | 0.55
3: C1-C2-O3-C4 -83°; C2-O3-C4-C5 166°; N7-C8-C9-C10 -180°; C8-C9-C10-C11 -175°; C9-C10-C11-N12 178°; hydrogen bond N12-H···O16 2.12 Å | 3.66
4: C1-C2-O3-C4 -174°; C2-O3-C4-C5 180°; N7-C8-C9-C10 -59°; C8-C9-C10-C11 90°; C9-C10-C11-N12 -20°; hydrogen bond N7-H···O16 2.16 Å; hydrogen bond N12-H···N7 1.93 Å | 3.68
5: C1-C2-O3-C4 -86°; C2-O3-C4-C5 166°; N7-C8-C9-C10 -169°; C8-C9-C10-C11 -160°; C9-C10-C11-N12 131°; O3 on C4 axial; C9 on C8 axial | 3.90